Calculated electron affinities of radicals (isolated molecules, 298.15 K, from a machine-learned potential, ±0.8 kcal/mol)

radical: anion | electron affinity (kcal/mol)
CN(COC(F)(F)F)C1=CN=C(C=NO)[N]1: CN(COC(F)(F)F)c1cnc(C=NO)[n-]1 | 60.3
CN(COC1=N[N]C=N1)c1cccc(C#N)c1: CN(COc1nc[n-]n1)c1cccc(C#N)c1 | 78.7
CN([CH]S(N)(=O)=O)c1ccccn1: CN([CH-]S(N)(=O)=O)c1ccccn1 | 44.2
CN(CS([NH])(=O)=O)c1ccccn1: CN(CS([NH-])(=O)=O)c1ccccn1 | 76.6
CN(C[S])c1nc(OC(F)(F)F)nc(NN)c1Nc1ccn[nH]1: CN(C[S-])c1nc(OC(F)(F)F)nc(NN)c1Nc1ccn[nH]1 | 83.5
CN(CS)c1nc(OC(F)(F)F)nc([N]N)c1Nc1ccn[nH]1: CN(CS)c1nc(OC(F)(F)F)nc([N-]N)c1Nc1ccn[nH]1 | 62.7
CN(CS)c1nc(OC(F)(F)F)nc(NN)c1[N]c1ccn[nH]1: CN(CS)c1nc(OC(F)(F)F)nc(NN)c1[N-]c1ccn[nH]1 | 60.4
CN(CS)c1nc(OC(F)(F)F)nc(NN)c1NC1=CC=N[N]1: CN(CS)c1nc(OC(F)(F)F)nc(NN)c1Nc1ccn[n-]1 | 70.4
CN(CS[C](C#N)P(C)CC(O)C1CCCC1)c1nccnn1: CN(CS[C-](C#N)P(C)CC(O)C1CCCC1)c1nccnn1 | 57.8
CN(C[N+](=O)[O-])c1c(C(F)F)cc([O])c(OC(F)(F)F)c1Br: CN(C[N+](=O)[O-])c1c(C(F)F)cc([O-])c(OC(F)(F)F)c1Br | 81.3